# Calculated electron affinities of radicals (gas phase, 298.15 K, ±1.9 kJ/mol)

radical: anion | electron affinity (kJ/mol)
- CC1(C[O])CCCO1: CC1(C[O-])CCCO1 | 193.7